**Calculated electron affinities of radicals (isolated molecules, 298.15 K, machine-learned potential, ±0.02 eV)**

radical,anion,electron affinity (eV)
[CH2]C(=O)Oc1nc2ccccc2[nH]1,[CH2-]C(=O)Oc1nc2ccccc2[nH]1,2.814
CC(=O)OC1=Nc2ccccc2[N]1,CC(=O)Oc1nc2ccccc2[n-]1,3.511
[C]#Cc1cccc(CCC=C)c1,[C-]#Cc1cccc(CCC=C)c1,3.193
O=[N+]([O-])C1CCCC([S])C1,O=[N+]([O-])C1CCCC([S-])C1,2.608
CSc1cc(C[O])n[nH]1,CSc1cc(C[O-])n[nH]1,2.023
CSC1=CC(CO)=N[N]1,CSc1cc(CO)n[n-]1,3.027
CN(C)c1cncc(C([O])=O)c1,CN(C)c1cncc(C(=O)[O-])c1,3.722